Computed electron affinities of radicals (gas phase, 298.15 K, ±2 kJ/mol)

radical: anion, electron affinity (kJ/mol)
[O]CCC=Cc1cccc(C(F)(F)F)c1: [O-]CCC=Cc1cccc(C(F)(F)F)c1, 234.4
CCOC1C(Cl)CCCN1C[O]: CCOC1C(Cl)CCCN1C[O-], 248.0